Effects of one substituent, calculated (gas phase, 298.15 K, machine-learned potential, ±2 kJ/mol)

Bond dissociation enthalpy:

substituent: molecule, product, bond dissociation enthalpy (kJ/mol)
acetoxy: CC(=O)CNCOC(C)=O, CC(=O)C[NH] + [CH2]OC(C)=O, 363
benzyl: CC(=O)CNCCc1ccccc1, CC(=O)C[NH] + [CH2]Cc1ccccc1, 349
fluoro: CC(=O)CNCF, CC(=O)C[NH] + [CH2]F, 385
hydroxy: CC(=O)CNCO, CC(=O)C[NH] + [CH2]O, 357
mercapto: CC(=O)CNCS, CC(=O)C[NH] + [CH2]S, 330

substituent: molecule, product, bond dissociation enthalpy (kJ/mol)
chloromethyl: OC(CCl)CBr, OC([CH]Br)CCl + [H], 420
silyl: OC([SiH3])CBr, OC([SiH3])[CH]Br + [H], 417
hydroxy: OC(O)CBr, OC(O)[CH]Br + [H], 423
2-hydroxyethyl: OCCC(O)CBr, OCCC(O)[CH]Br + [H], 421
H: OCCBr, OC[CH]Br + [H], 420

Proton affinity:

substituent: molecule, product, proton affinity (kJ/mol)
acetamido: CC(=O)Nc1c[nH]c(-c2ccccc2)n1, CC(=O)Nc1c[nH]c(-c2ccccc2)[nH+]1, 979
acetoxy: CC(=O)Oc1c[nH]c(-c2ccccc2)n1, CC(=O)Oc1c[nH]c(-c2ccccc2)[nH+]1, 967
methylthio: CSc1c[nH]c(-c2ccccc2)n1, CSc1c[nH]c(-c2ccccc2)[nH+]1, 973
amino: Nc1c[nH]c(-c2ccccc2)n1, Nc1c[nH]c(-c2ccccc2)[nH+]1, 976
hydroxy: Oc1c[nH]c(-c2ccccc2)n1, Oc1c[nH]c(-c2ccccc2)[nH+]1, 954